# Effects of one substituent (calculated, isolated molecules, 298.15 K, from a machine-learned potential, ±2 kJ/mol)

## Bond dissociation enthalpy

substituent: molecule, product, bond dissociation enthalpy (kJ/mol)
mercapto: COC(=O)CC(F)S, COC(=O)C[CH]S + [F], 450
acetamido: COC(=O)CC(F)NC(C)=O, COC(=O)C[CH]NC(C)=O + [F], 465
difluoromethyl: COC(=O)CC(F)C(F)F, COC(=O)C[CH]C(F)F + [F], 469
H: COC(=O)CCF, [CH2]CC(=O)OC + [F], 470
hydroxymethyl: COC(=O)CC(F)CO, COC(=O)C[CH]CO + [F], 476
methoxy: COC(=O)CC(F)OC, CO[CH]CC(=O)OC + [F], 494
fluoro: COC(=O)CC(F)F, COC(=O)C[CH]F + [F], 507

substituent: molecule, product, bond dissociation enthalpy (kJ/mol)
carbamoyl: CC(=O)C1CCN(C(N)=O)C(=O)C1, CC(=O)C1[CH]C(=O)N(C(N)=O)CC1 + [H], 387
cyano: CC(=O)C1CCN(C#N)C(=O)C1, CC(=O)C1[CH]C(=O)N(C#N)CC1 + [H], 387
ethynyl: C#CN1CCC(C(C)=O)CC1=O, C#CN1CCC(C(C)=O)[CH]C1=O + [H], 388
carboxy: CC(=O)C1CCN(C(=O)O)C(=O)C1, CC(=O)C1[CH]C(=O)N(C(=O)O)CC1 + [H], 388
trifluoromethyl: CC(=O)C1CCN(C(F)(F)F)C(=O)C1, CC(=O)C1[CH]C(=O)N(C(F)(F)F)CC1 + [H], 389
methoxycarbonyl: COC(=O)N1CCC(C(C)=O)CC1=O, COC(=O)N1CCC(C(C)=O)[CH]C1=O + [H], 390
formyl: CC(=O)C1CCN(C=O)C(=O)C1, CC(=O)C1[CH]C(=O)N(C=O)CC1 + [H], 390
isopropyl: CC(=O)C1CCN(C(C)C)C(=O)C1, CC(=O)C1[CH]C(=O)N(C(C)C)CC1 + [H], 390
cyclopropyl: CC(=O)C1CCN(C2CC2)C(=O)C1, CC(=O)C1[CH]C(=O)N(C2CC2)CC1 + [H], 391
aminomethyl: CC(=O)C1CCN(CN)C(=O)C1, CC(=O)C1[CH]C(=O)N(CN)CC1 + [H], 391
ethyl: CCN1CCC(C(C)=O)CC1=O, CCN1CCC(C(C)=O)[CH]C1=O + [H], 391
acetamido: CC(=O)NN1CCC(C(C)=O)CC1=O, CC(=O)NN1CCC(C(C)=O)[CH]C1=O + [H], 391
bromo: CC(=O)C1CCN(Br)C(=O)C1, CC(=O)C1[CH]C(=O)N(Br)CC1 + [H], 392
tert-butyl: CC(=O)C1CCN(C(C)(C)C)C(=O)C1, CC(=O)C1[CH]C(=O)N(C(C)(C)C)CC1 + [H], 392
H: CC(=O)C1CCNC(=O)C1, CC(=O)C1[CH]C(=O)NCC1 + [H], 392
methyl: CC(=O)C1CCN(C)C(=O)C1, CC(=O)C1[CH]C(=O)N(C)CC1 + [H], 392
amino: CC(=O)C1CCN(N)C(=O)C1, CC(=O)C1[CH]C(=O)N(N)CC1 + [H], 393
fluoro: CC(=O)C1CCN(F)C(=O)C1, CC(=O)C1[CH]C(=O)N(F)CC1 + [H], 394
chloro: CC(=O)C1CCN(Cl)C(=O)C1, CC(=O)C1[CH]C(=O)N(Cl)CC1 + [H], 396
dimethylamino: CC(=O)C1CCN(N(C)C)C(=O)C1, CC(=O)C1[CH]C(=O)N(N(C)C)CC1 + [H], 399

## Deprotonation enthalpy

substituent: molecule, product, deprotonation enthalpy (kJ/mol)
nitro: CN(C)C(O)C(=O)OC[N+](=O)[O-], CN(C)C(O)C(=O)O[CH-][N+](=O)[O-], 1455
formyl: CN(C)C(O)C(=O)OCC=O, CN(C)C(O)C(=O)O[CH-]C=O, 1467
acetyl: CC(=O)COC(=O)C(O)N(C)C, CC(=O)[CH-]OC(=O)C(O)N(C)C, 1485
carboxy: CN(C)C(O)C(=O)OCC(=O)O, CN(C)C(O)C(=O)O[CH-]C(=O)O, 1493
cyano: CN(C)C(O)C(=O)OCC#N, CN(C)C(O)C(=O)O[CH-]C#N, 1497
methylsulfonyl: CN(C)C(O)C(=O)OCS(C)(=O)=O, CN(C)C(O)C(=O)O[CH-]S(C)(=O)=O, 1497
methoxycarbonyl: COC(=O)COC(=O)C(O)N(C)C, COC(=O)[CH-]OC(=O)C(O)N(C)C, 1511
carbamoyl: CN(C)C(O)C(=O)OCC(N)=O, CN(C)C(O)C(=O)O[CH-]C(N)=O, 1537